Calculated bond lengths and angles (gas phase, atoms numbered as in the SMILES, hydrogens last)

CO[C@H]1c2ncnc(Br)c2N[C@@H]1/N=C\c1cccnc1:

bond: length (Å)
- C1-O2: 1.421
- O2-C3: 1.412
- C3-C4: 1.509
- C4:N5: 1.324
- N5:C6: 1.339
- C6:N7: 1.334
- N7:C8: 1.320
- C8-Br9: 1.885
- C8:C10: 1.385
- C10-N11: 1.378
- N11-C12: 1.467
- C12-N13: 1.448
- N13=C14: 1.277
- C14-C15: 1.477
- C15:C16: 1.398
- C16:C17: 1.388
- C17:C18: 1.389
- C18:N19: 1.336
- N19:C20: 1.330
- C12-C3: 1.547
- C20:C15: 1.401
- C10:C4: 1.392
- C1-H21: 1.089
- C1-H22: 1.085
- C1-H23: 1.094
- C3-H24: 1.095
- C6-H25: 1.080
- N11-H26: 1.009
- C12-H27: 1.090
- C14-H28: 1.089
- C16-H29: 1.080
- C17-H30: 1.080
- C18-H31: 1.082
- C20-H32: 1.084

angle: value (degrees)
- C1-O2-C3: 112.5
- O2-C3-C4: 113.0
- O2-C3-C12: 107.9
- C4-C3-C12: 101.9
- C3-C4-N5: 127.5
- C3-C4-C10: 108.2
- N5-C4-C10: 124.3
- C4-N5-C6: 114.4
- N5-C6-N7: 126.6
- C6-N7-C8: 117.5
- N7-C8-Br9: 118.9
- N7-C8-C10: 121.6
- Br9-C8-C10: 119.6
- C8-C10-N11: 132.2

CO[C@H]1c2nn[nH]c2[C@@H]2C[C@H](NN)CCCC[C@H]21:

bond: length (Å)
- C1-O2: 1.414
- O2-C3: 1.417
- C3-C4: 1.496
- C4:N5: 1.360
- N5:N6: 1.306
- N6:N7: 1.361
- N7:C8: 1.342
- C8-C9: 1.491
- C9-C10: 1.537
- C10-C11: 1.524
- C11-N12: 1.464
- N12-N13: 1.430
- C11-C14: 1.522
- C14-C15: 1.531
- C15-C16: 1.542
- C16-C17: 1.529
- C17-C18: 1.518
- C18-C3: 1.557
- C8:C4: 1.359
- C18-C9: 1.564
- C1-H19: 1.086
- C1-H20: 1.092
- C1-H21: 1.095
- C3-H22: 1.095
- N7-H23: 1.004
- C9-H24: 1.095
- C10-H25: 1.090
- C10-H26: 1.092
- C11-H27: 1.102
- N12-H28: 1.014
- N13-H29: 1.015
- N13-H30: 1.010
- C14-H31: 1.094
- C14-H32: 1.095
- C15-H33: 1.093
- C15-H34: 1.090
- C16-H35: 1.091
- C16-H36: 1.094
- C17-H37: 1.091
- C17-H38: 1.093
- C18-H39: 1.095

angle: value (degrees)
- C1-O2-C3: 111.8
- O2-C3-C4: 112.3
- O2-C3-C18: 109.1
- C4-C3-C18: 100.8
- C3-C4-N5: 139.2
- C3-C4-C8: 110.9
- N5-C4-C8: 109.8
- C4-N5-N6: 107.7
- N5-N6-N7: 107.8
- N6-N7-C8: 110.3
- N7-C8-C9: 140.7
- N7-C8-C4: 104.4
- C9-C8-C4: 114.9
- C8-C9-C10: 114.1

CO[C@H]1c2nn[nH]c2[C@@H]2C[C@H](NN)CCCC[C@@H]21:

bond: length (Å)
- C1-O2: 1.417
- O2-C3: 1.408
- C3-C4: 1.495
- C4:N5: 1.360
- N5:N6: 1.305
- N6:N7: 1.359
- N7:C8: 1.346
- C8-C9: 1.493
- C9-C10: 1.539
- C10-C11: 1.528
- C11-N12: 1.463
- N12-N13: 1.423
- C11-C14: 1.525
- C14-C15: 1.535
- C15-C16: 1.526
- C16-C17: 1.523
- C17-C18: 1.521
- C18-C3: 1.555
- C8:C4: 1.358
- C18-C9: 1.576
- C1-H19: 1.086
- C1-H20: 1.091
- C1-H21: 1.094
- C3-H22: 1.099
- N7-H23: 1.004
- C9-H24: 1.092
- C10-H25: 1.091
- C10-H26: 1.092
- C11-H27: 1.106
- N12-H28: 1.011
- N13-H29: 1.017
- N13-H30: 1.009
- C14-H31: 1.093
- C14-H32: 1.093
- C15-H33: 1.090
- C15-H34: 1.092
- C16-H35: 1.093
- C16-H36: 1.093
- C17-H37: 1.092
- C17-H38: 1.092
- C18-H39: 1.094

angle: value (degrees)
- C1-O2-C3: 111.8
- O2-C3-C4: 116.1
- O2-C3-C18: 107.6
- C4-C3-C18: 101.8
- C3-C4-N5: 138.8
- C3-C4-C8: 111.2
- N5-C4-C8: 109.9
- C4-N5-N6: 107.7
- N5-N6-N7: 107.8
- N6-N7-C8: 110.3
- N7-C8-C9: 140.3
- N7-C8-C4: 104.3
- C9-C8-C4: 115.2
- C8-C9-C10: 111.1

CO[C@H]1c2nnc(F)nc2C[C@](N)(NO)[C@@H]1N:

bond: length (Å)
- C1-O2: 1.420
- O2-C3: 1.410
- C3-C4: 1.515
- C4:N5: 1.326
- N5:N6: 1.333
- N6:C7: 1.315
- C7-F8: 1.317
- C7:N9: 1.321
- N9:C10: 1.324
- C10-C11: 1.499
- C11-C12: 1.523
- C12-N13: 1.452
- C12-N14: 1.471
- N14-O15: 1.421
- C12-C16: 1.537
- C16-N17: 1.453
- C16-C3: 1.527
- C10:C4: 1.406
- C1-H18: 1.088
- C1-H19: 1.093
- C1-H20: 1.086
- C3-H21: 1.095
- C11-H22: 1.092
- C11-H23: 1.092
- N13-H24: 1.008
- N13-H25: 1.012
- N14-H26: 1.018
- O15-H27: 0.974
- C16-H28: 1.095
- N17-H29: 1.013
- N17-H30: 1.011

angle: value (degrees)
- C1-O2-C3: 114.2
- O2-C3-C4: 111.7
- O2-C3-C16: 106.3
- C4-C3-C16: 111.1
- C3-C4-N5: 117.3
- C3-C4-C10: 122.1
- N5-C4-C10: 120.6
- C4-N5-N6: 119.6
- N5-N6-C7: 116.3
- N6-C7-F8: 115.2
- N6-C7-N9: 129.2
- F8-C7-N9: 115.6
- C7-N9-C10: 114.1
- N9-C10-C11: 117.8

CO[C@H]1c2nnc(F)nc2C[C@@](N)(NO)[C@@H]1N:

bond: length (Å)
- C1-O2: 1.421
- O2-C3: 1.411
- C3-C4: 1.512
- C4:N5: 1.326
- N5:N6: 1.333
- N6:C7: 1.315
- C7-F8: 1.318
- C7:N9: 1.320
- N9:C10: 1.326
- C10-C11: 1.494
- C11-C12: 1.523
- C12-N13: 1.440
- C12-N14: 1.481
- N14-O15: 1.440
- C12-C16: 1.529
- C16-N17: 1.455
- C16-C3: 1.522
- C10:C4: 1.406
- C1-H18: 1.086
- C1-H19: 1.093
- C1-H20: 1.088
- C3-H21: 1.095
- C11-H22: 1.092
- C11-H23: 1.091
- N13-H24: 1.013
- N13-H25: 1.011
- N14-H26: 1.017
- O15-H27: 0.959
- C16-H28: 1.097
- N17-H29: 1.012
- N17-H30: 1.011

angle: value (degrees)
- C1-O2-C3: 114.2
- O2-C3-C4: 112.5
- O2-C3-C16: 106.3
- C4-C3-C16: 111.9
- C3-C4-N5: 117.3
- C3-C4-C10: 121.9
- N5-C4-C10: 120.8
- C4-N5-N6: 119.6
- N5-N6-C7: 116.2
- N6-C7-F8: 115.1
- N6-C7-N9: 129.3
- F8-C7-N9: 115.6
- C7-N9-C10: 114.3
- N9-C10-C11: 117.9

CO[C@H]1c2oc(O)nc2O[C@]1(NN)OCc1nnn[nH]1:

bond: length (Å)
- C1-O2: 1.417
- O2-C3: 1.412
- C3-C4: 1.475
- C4:O5: 1.389
- O5:C6: 1.344
- C6-O7: 1.321
- C6:N8: 1.301
- N8:C9: 1.373
- C9-O10: 1.348
- O10-C11: 1.462
- C11-N12: 1.416
- N12-N13: 1.431
- C11-O14: 1.389
- O14-C15: 1.425
- C15-C16: 1.488
- C16:N17: 1.313
- N17:N18: 1.361
- N18:N19: 1.291
- N19:N20: 1.341
- C11-C3: 1.589
- N20:C16: 1.334
- C9:C4: 1.330
- C1-H21: 1.085
- C1-H22: 1.092
- C1-H23: 1.093
- C3-H24: 1.094
- O7-H25: 0.963
- N12-H26: 1.013
- N13-H27: 1.011
- N13-H28: 1.015
- C15-H29: 1.090
- C15-H30: 1.088
- N20-H31: 1.020

angle: value (degrees)
- C1-O2-C3: 111.6
- O2-C3-C4: 115.5
- O2-C3-C11: 109.6
- C4-C3-C11: 96.9
- C3-C4-O5: 140.7
- C3-C4-C9: 112.0
- O5-C4-C9: 107.2
- C4-O5-C6: 101.7
- O5-C6-O7: 114.3
- O5-C6-N8: 118.2
- O7-C6-N8: 127.5
- C6-N8-C9: 100.4
- N8-C9-O10: 131.4
- N8-C9-C4: 112.6